## Computed isomers (isolated molecules, 298.15 K, from a machine-learned potential, ±1 kJ/mol)

### C7H13NO

isomer	enthalpy above the lowest of these (kJ/mol)
C=C[C@H](N)OC/C=C/C	0.0
C=C[C@H](N)OC/C=C\C	5.6

### C10H10O2S

isomer	enthalpy above the lowest of these (kJ/mol)
O=C(O)Cc1cccc(/C=C\S)c1	0.0
O=C(O)Cc1cccc(/C=C/S)c1	2.4

### C14H15N7OS2

isomer	enthalpy above the lowest of these (kJ/mol)
S/C(C[C@H](NCc1ccccc1)c1nc[nH]n1)=C(/S)c1nnon1	0.0
S/C(C[C@H](NCc1ccccc1)c1nc[nH]n1)=C(\S)c1nnon1	6.7